Computed reaction enthalpies from bond strengths (isolated molecules, 298.15 K, bond dissociation enthalpies in kJ/mol, from a machine-learned potential, ±2 kJ/mol)

CS(=O)(=O)CCCC(N)=O + BrBr → Br + CS(=O)(=O)C(Br)CCC(N)=O
Broken: H-C in CS(=O)(=O)CCCC(N)=O 420.4, Br-Br in BrBr 192.5
Formed: H-Br in Br 364.7, C-Br in CS(=O)(=O)C(Br)CCC(N)=O 280.6
ΔH = 612.9 - 645.3 = -32.4 kJ/mol